## Geometry, calculated (gas phase, Å, at the energy minimum)

37
C14H19N3O
H 2.7382 -2.1447 -1.6232
H 1.4914 1.3993 -1.1224
H 3.0250 -2.4321 0.0921
H -2.0883 3.8201 4.3213
C 0.1147 -1.9544 -2.7671
H 1.1547 -2.0445 -3.0779
H -2.0641 1.7466 5.7210
C 0.0586 -0.1935 -1.1098
C 2.3813 -1.9055 -0.6115
C -1.7905 1.7193 4.6766
N 1.0083 -2.3432 -0.3747
C -1.4144 0.5182 4.0868
C 1.4894 0.3250 -1.3060
H 1.7784 0.1748 -2.3500
N -1.0663 0.4100 2.8040
C -1.0842 1.5226 2.0639
C -1.4407 2.7712 2.5606
C 2.4712 -0.4034 -0.3955
N -0.4293 0.1502 0.2140
H 0.9383 -3.3498 -0.4285
C -0.8636 0.2532 -2.2434
H 3.4891 -0.0619 -0.5873
C -1.8030 2.8685 3.8962
H -1.3904 -0.3957 4.6655
O -0.6342 2.3977 -0.1029
H -0.7240 1.3010 -2.4959
H -1.8964 0.1277 -1.9137
H 0.1366 -0.2413 -4.1177
C 0.0262 -1.7198 -1.2495
H -0.4068 -0.5565 0.9360
H -0.9598 -2.0475 -0.9073
C -0.6895 1.4062 0.6137
C -0.5427 -0.7087 -3.4064
H -1.4243 3.6201 1.8943
H -1.4453 -0.9661 -3.9571
H -0.3837 -2.8815 -3.0463
H 2.2402 -0.1814 0.6483

Structure: O=C(N[C@@]12CCCN[C@@H]1CCC2)c1ccccn1

37
C14H19N3O
C 1.8952 -2.1728 -0.9995
C -2.4271 -0.4711 -2.0083
C 1.3168 4.2453 2.1988
H 1.5192 3.7129 4.2736
O 0.2942 -0.6035 2.4018
H -2.4187 0.3976 -0.0498
H 2.3355 -3.0927 -1.3793
C -0.2876 -1.3948 -0.3013
H -0.8885 -0.1188 -3.3145
C -1.7280 -1.6368 0.1339
C 1.2999 3.3658 3.2739
C 0.9941 2.0333 3.0399
N 0.7329 2.4744 0.6920
C 0.3745 0.1943 1.4750
H 0.3030 -3.4463 -0.2155
N -1.0132 -0.2337 -2.3171
H -2.7845 -1.3999 -2.4792
C -2.6311 -0.5739 -0.4994
H 1.5476 5.2918 2.3330
H 1.4875 -1.7218 -3.1270
C -0.2234 -1.3473 -1.8297
H -3.6783 -0.8017 -0.2962
H 0.9576 1.2933 3.8248
H 0.1438 0.6838 -0.4614
C 0.7199 1.6392 1.7350
H -3.0142 0.3538 -2.4097
H 1.0293 4.4106 0.0722
H -0.6392 -2.3102 -2.1714
H 2.6903 -1.6157 -0.5083
C 0.7507 -2.4733 -0.0041
H -2.0267 -2.6318 -0.2073
H 1.0654 -2.4637 1.0348
H -1.8041 -1.6191 1.2208
C 1.2681 -1.3242 -2.1369
H 1.6317 -0.2973 -2.1041
N 0.1804 -0.0986 0.1787
C 1.0268 3.7531 0.9317

Structure: O=C(N[C@@]12CCCN[C@H]1CCC2)c1ccccn1

34
C11H10BrFN6O4S
C -1.9955 3.1716 -1.0266
C 0.2952 -0.4640 -0.9456
C 0.0516 0.2243 0.2593
H -3.0363 2.4960 1.5306
C -0.1339 0.1149 -2.1314
O -3.0681 3.1706 -0.4486
H -2.4986 2.1452 3.1178
C 1.0620 -4.9453 0.5027
H -0.6201 4.2505 -2.0736
H -2.1398 5.0119 -1.8244
O 0.0121 1.9950 2.7662
H 2.0067 0.8955 1.9198
S -0.8322 2.4360 1.7077
C -1.0810 1.9763 -0.9732
C -0.8292 1.3085 -2.1639
H 2.4552 -0.5372 0.9409
N 1.3214 -3.8115 -0.2328
H 1.9985 -0.7204 2.6556
N 2.8445 -5.3475 -0.6435
C 1.8193 -0.1608 1.7439
F 0.0970 -0.5301 -3.2745
Br -0.3759 -5.0894 1.6603
C 2.4612 -4.1410 -0.9306
H -1.1957 1.6873 -3.1065
N 1.0190 -1.6662 -0.9949
H -0.2714 -2.6038 0.3717
N -1.5952 4.1671 -1.8515
O 0.4368 -0.3643 1.4208
N 1.9414 -5.8695 0.2847
H 2.9336 -3.4606 -1.6151
O -0.7283 3.7877 1.2529
N -2.3539 2.0334 2.1242
C 0.6095 -2.6153 -0.2628
C -0.6099 1.4552 0.2402

Structure: COc1c(/N=C/n2cnnc2Br)c(F)cc(C(N)=O)c1S(N)(=O)=O

34
C11H10BrFN6O4S
H -3.0788 0.2560 2.5442
C 1.9353 0.2390 2.2329
C -2.2698 -2.5100 -0.6941
C 2.4963 1.8788 -0.8856
C 1.3157 -0.1484 -0.7883
C 1.5258 4.1535 -0.8289
H -1.3401 -4.3171 -0.8452
H -3.0538 -4.3424 -0.9614
N -2.7349 -0.1553 1.6890
H 2.1357 1.0631 2.9089
C -0.1805 -1.7673 -1.7982
H 3.4501 2.3909 -0.8849
O -3.3213 -1.9104 -0.5604
O -0.7959 -0.6875 3.0893
N 0.3791 4.7387 -0.9366
H -0.4650 -2.3390 -2.6693
O 0.8716 0.6840 1.3785
F 1.6739 -0.9318 -2.9616
N -2.1954 -3.8219 -1.0197
Br 3.1304 5.0407 -0.5609
O -1.9419 -2.5542 1.9659
H -0.3997 1.6332 -1.2343
C -0.5698 -1.0198 0.4692
S -1.5139 -1.1905 1.9674
N 1.4202 2.7781 -0.9255
N 2.4877 0.6145 -0.8677
C 0.9456 -0.9666 -1.8447
C 0.5464 -0.1841 0.3899
C 0.0617 2.5947 -1.1106
C -0.9509 -1.7848 -0.6431
H 2.8241 0.0122 1.6439
N -0.5644 3.7297 -1.1253
H -3.4354 -0.5455 1.0674
H 1.6120 -0.6305 2.7998

Structure: COc1c(/N=C\n2cnnc2Br)c(F)cc(C(N)=O)c1S(N)(=O)=O